Computed conformers (gas phase, atoms numbered as in the SMILES, hydrogens last, ±0.004 eV):

O=C(Oc1ccccc1)C1CCC1

conformer: shape | relative energy (eV)
- 1: O1-C2-O3-C4 3°; C2-O3-C4-C5 60°; O1-C2-C10-C11 -94° | 0.000
- 2: O1-C2-O3-C4 1°; C2-O3-C4-C5 65°; O1-C2-C10-C11 51° | 0.002
- 3: O1-C2-O3-C4 -1°; C2-O3-C4-C5 -59°; O1-C2-C10-C11 -9° | 0.020
- 4: O1-C2-O3-C4 1°; C2-O3-C4-C5 66°; O1-C2-C10-C11 -126° | 0.027
- 5: O1-C2-O3-C4 -178°; C2-O3-C4-C5 -93°; O1-C2-C10-C11 95° | 0.145

O=C(Oc1ccccc1)[C@H]1CC[C@H]2CCCC[C@H]2C1

- 1: O1-C2-O3-C4 -3°; C2-O3-C4-C5 132°; O1-C2-C10-C11 -4° | 0.000
- 2: O1-C2-O3-C4 -4°; C2-O3-C4-C5 122°; O1-C2-C10-C11 -20° | 0.018
- 3: O1-C2-O3-C4 3°; C2-O3-C4-C5 -116°; O1-C2-C10-C11 -98° | 0.022
- 4: O1-C2-O3-C4 -1°; C2-O3-C4-C5 58°; O1-C2-C10-C11 -22° | 0.024
- 5: O1-C2-O3-C4 1°; C2-O3-C4-C5 -104°; O1-C2-C10-C11 131° | 0.040

O=C(Oc1ccccc1)[C@H]1CC[C@H]2CCCC[C@@H]2C1

- 1: O1-C2-O3-C4 2°; C2-O3-C4-C5 -114°; O1-C2-C10-C11 -89° | 0.000
- 2: O1-C2-O3-C4 2°; C2-O3-C4-C5 108°; O1-C2-C10-C11 -96° | 0.003
- 3: O1-C2-O3-C4 -2°; C2-O3-C4-C5 115°; O1-C2-C10-C11 -19° | 0.007
- 4: O1-C2-O3-C4 -3°; C2-O3-C4-C5 -57°; O1-C2-C10-C11 -8° | 0.008
- 5: O1-C2-O3-C4 0°; C2-O3-C4-C5 72°; O1-C2-C10-C11 113° | 0.065

O=C(Oc1ccccc1)[C@H]1CC[C@H]2CCS[C@H]21

- 1: O1-C2-O3-C4 -7°; C2-O3-C4-C5 122°; O1-C2-C10-C11 13° | 0.000
- 2: O1-C2-O3-C4 -5°; C2-O3-C4-C5 -61°; O1-C2-C10-C11 13° | 0.000
- 3: O1-C2-O3-C4 -6°; C2-O3-C4-C5 -67°; O1-C2-C10-C11 -36° | 0.006
- 4: O1-C2-O3-C4 5°; C2-O3-C4-C5 -115°; O1-C2-C10-C11 -164° | 0.039
- 5: O1-C2-O3-C4 4°; C2-O3-C4-C5 -116°; O1-C2-C10-C11 -161° | 0.039

O=C(Oc1ccccc1)[C@H]1CC[C@H]2CCS[C@@H]21

- 1: O1-C2-O3-C4 -5°; C2-O3-C4-C5 -122°; O1-C2-C10-C11 -21° | 0.000
- 2: O1-C2-O3-C4 -4°; C2-O3-C4-C5 -123°; O1-C2-C10-C11 -23° | 0.000
- 3: O1-C2-O3-C4 -3°; C2-O3-C4-C5 -67°; O1-C2-C10-C11 -39° | 0.008
- 4: O1-C2-O3-C4 3°; C2-O3-C4-C5 -123°; O1-C2-C10-C11 -93° | 0.025

O=C(Oc1ccccc1)[C@H]1CC[C@@H]2CCS[C@H]21

- 1: O1-C2-O3-C4 -6°; C2-O3-C4-C5 -70°; O1-C2-C10-C11 -30° | 0.000
- 2: O1-C2-O3-C4 -5°; C2-O3-C4-C5 -90°; O1-C2-C10-C11 -29° | 0.004
- 3: O1-C2-O3-C4 7°; C2-O3-C4-C5 -116°; O1-C2-C10-C11 139° | 0.072